## Tautomers (computed, isolated molecules, 298.15 K, machine-learned potential, ±2 kJ/mol)

tautomer A: tautomer B, ΔH (A to B) (kJ/mol), ΔG (A to B) (kJ/mol)
- CCCC(=O)Nc1cccc(C)c1: CCC=C(O)Nc1cccc(C)c1, 101, 100
- CCCC(=O)Nc1cccc(C)c1: CCCC(O)=Nc1cccc(C)c1, 44, 44